Calculated geometry and vibrations (gas phase, Å, at the energy minimum)

CN(/C=C\CC(=O)O)CC(N)=O, C7H12N2O3

Frequencies (harmonic, cm-1): 27, 51, 65, 79, 91, 129, 220, 230, 258, 276, 291, 409, 434, 449, 459, 509, 522, 540, 562, 657, 686, 715, 723, 742, 856, 865, 892, 953, 963, 995, 1038, 1089, 1109, 1155, 1176, 1218, 1233, 1292, 1313, 1319, 1364, 1396, 1414, 1432, 1451, 1460, 1475, 1485, 1504, 1536, 1637, 1706, 1759, 1799, 3015, 3058, 3072, 3089, 3112, 3124, 3131, 3157, 3194, 3550, 3702, 3762
Zero-point energy: 5.392 eV
Entropy at 298.15 K (vibrations below 60 cm^-1 counted as 60): 473.9 J/(mol K)
Rotational constants (GHz): 1.661, 0.539, 0.463

24
C7H12N2O3
C 0.7436 1.4994 0.4129
N 0.4659 0.8987 -0.8713
C 0.8272 -0.3914 -1.1723
C 1.3311 -1.3793 -0.4075
C 1.5021 -1.4569 1.0819
C 0.2070 -1.7191 1.8094
O -0.8769 -1.2904 1.4956
O 0.3848 -2.4689 2.9098
C -0.4732 1.5643 -1.7385
C -1.9592 1.3834 -1.4295
N -2.2695 0.4589 -0.4989
O -2.7834 2.0542 -2.0250
H 0.1597 1.0641 1.2289
H 1.8047 1.4094 0.6421
H 0.5019 2.5582 0.3557
H 0.6878 -0.6188 -2.2228
H 1.5706 -2.2858 -0.9444
H 1.8986 -0.5417 1.5223
H 2.2019 -2.2469 1.3443
H -0.4799 -2.5481 3.3330
H -0.2880 2.6380 -1.7374
H -0.3274 1.2168 -2.7619
H -1.5865 -0.1087 -0.0224
H -3.2429 0.3106 -0.3041

CN(/C=C/CC(=O)O)CC=O, C7H11NO3

Frequencies (harmonic, cm-1): 29, 42, 49, 80, 123, 155, 188, 230, 253, 270, 320, 389, 434, 453, 519, 576, 640, 662, 720, 766, 796, 838, 888, 918, 950, 972, 1070, 1117, 1122, 1152, 1154, 1214, 1237, 1279, 1302, 1332, 1370, 1386, 1403, 1409, 1426, 1445, 1460, 1467, 1495, 1528, 1724, 1793, 1820, 2898, 3013, 3017, 3028, 3059, 3091, 3094, 3127, 3147, 3204, 3773
Zero-point energy: 4.861 eV
Entropy at 298.15 K (vibrations below 60 cm^-1 counted as 60): 461.0 J/(mol K)
Rotational constants (GHz): 2.692, 0.423, 0.398

22
C7H11NO3
C -0.4826 -1.5780 1.4855
N -0.2545 -0.1502 1.4332
C 0.0809 0.3982 0.2060
C 0.3622 -0.2687 -0.9204
C 0.8177 0.4379 -2.1539
C 2.1683 -0.0261 -2.6374
O 2.7640 -0.9998 -2.2614
O 2.6497 0.7893 -3.6028
C -1.0633 0.6582 2.2998
C -2.5349 0.7371 1.9487
O -3.0341 0.1869 1.0009
H -0.6659 -1.8672 2.5184
H -1.3349 -1.8849 0.8724
H 0.4094 -2.0968 1.1377
H 0.1529 1.4808 0.2207
H 0.2923 -1.3457 -0.9654
H 0.1304 0.2758 -2.9899
H 0.8625 1.5171 -2.0062
H 3.4960 0.4122 -3.8734
H -0.9922 0.2909 3.3286
H -0.6782 1.6827 2.3189
H -3.1457 1.3503 2.6401

CN(/C=C\CC(=O)O)COC(F)(F)F, C7H10F3NO3

Frequencies (harmonic, cm-1): 10, 32, 42, 58, 90, 109, 152, 157, 181, 188, 243, 316, 406, 432, 444, 448, 475, 502, 581, 610, 628, 638, 678, 691, 742, 769, 850, 898, 911, 951, 968, 980, 1026, 1084, 1111, 1152, 1170, 1183, 1240, 1248, 1260, 1287, 1308, 1310, 1359, 1393, 1429, 1450, 1461, 1481, 1495, 1506, 1532, 1549, 1712, 1806, 3027, 3088, 3091, 3102, 3137, 3159, 3166, 3168, 3193, 3764
Zero-point energy: 4.936 eV
Entropy at 298.15 K (vibrations below 60 cm^-1 counted as 60): 505.8 J/(mol K)
Rotational constants (GHz): 0.871, 0.460, 0.350

24
C7H10F3NO3
C 1.4089 -0.3141 2.4341
N 1.0810 -0.1333 1.0292
C 1.1885 -1.2633 0.2254
C 0.5446 -1.6439 -0.8894
C -0.5970 -0.9836 -1.6163
C -0.0686 -0.0760 -2.6973
O 0.2196 1.0856 -2.5546
O 0.0953 -0.7208 -3.8678
C 0.2043 0.9203 0.7360
O -1.1583 0.5598 1.1752
C -2.0218 1.5745 1.2183
F -1.6593 2.5257 2.0926
F -2.1589 2.1842 0.0334
F -3.2063 1.1135 1.5856
H 1.6173 0.6566 2.8792
H 2.3007 -0.9308 2.5183
H 0.5981 -0.7883 2.9911
H 1.9682 -1.9249 0.5820
H 0.9218 -2.5510 -1.3406
H -1.2173 -0.3954 -0.9478
H -1.2141 -1.7510 -2.0786
H 0.4800 -0.0801 -4.4797
H 0.4946 1.8040 1.3000
H 0.1787 1.1324 -0.3284